Calculated deprotonation enthalpies of OCc1nc(Cl)co1 (isolated molecules, 298.15 K, ±0.5 kcal/mol)

{"ion_formed": "[O-]Cc1nc(Cl)co1", "atom": "O", "deprotonation_enthalpy_kcal_per_mol": 364.3}